## Enthalpies of isomers (computed, isolated molecules, 298.15 K)

### C12H13N4P (±0.3 kcal/mol)

| isomer | relative enthalpy (kcal/mol) |
| --- | --- |
| CP(C)c1cnc(/N=C/c2cccnc2)nc1 | 0.0 |
| CP(C)c1cnc(/N=C\c2cccnc2)nc1 | 4.8 |

### C15H12N4O (±0.3 kcal/mol)

| isomer | relative enthalpy (kcal/mol) |
| --- | --- |
| O/N=C\c1cnc(Nc2ccccc2)c2ncccc12 | 3.7 |
| O/N=C/c1cnc(Nc2ccccc2)c2ncccc12 | 0.0 |

### C14H12ClNO (±0.7 kcal/mol)

| isomer | relative enthalpy (kcal/mol) |
| --- | --- |
| N#Cc1ccc([C@@H](Cl)CCc2ccco2)cc1 | 32.0 |
| O[C@@H](/C=C/c1ccc(Cl)cc1)c1ccncc1 | 33.3 |
| O/C(=C\c1ccncc1)Cc1ccc(Cl)cc1 | 27.0 |
| CC(=O)Nc1cccc(-c2ccc(Cl)cc2)c1 | 0.0 |
| O=C(N[C@@H](Cl)c1ccccc1)c1ccccc1 | 5.4 |
| O=C(NCc1ccccc1)c1cccc(Cl)c1 | 5.9 |
| O=C(NCCl)c1cccc(-c2ccccc2)c1 | 2.4 |
| O=C(CCl)Nc1cccc(-c2ccccc2)c1 | 2.5 |
| O=C(Cc1ccncc1)Cc1ccc(Cl)cc1 | 19.1 |
| NC(=O)[C@@H](c1ccccc1)c1ccc(Cl)cc1 | 1.8 |
| O=C(Cc1ccccc1)Nc1cccc(Cl)c1 | 3.4 |
| Clc1ccc(CO/C=C/c2ccncc2)cc1 | 40.8 |

### C13H16FNS (±0.3 kcal/mol)

| isomer | relative enthalpy (kcal/mol) |
| --- | --- |
| C=C[C@@H](S/C=C/N(C)C)c1ccc(F)cc1 | 0.0 |
| C=C[C@@H](S/C=C\N(C)C)c1ccc(F)cc1 | 2.9 |